One bond to hydrogen stretched or pressed, computed positions (Å) and forces (meV/Å, ±9). Atoms in the order of the SMILES, hydrogens last

| molecule | bond | relaxed length (Å) | length (Å) | force on H, away from its neighbour (meV/Å) | energy above the relaxed shape (meV) |
| --- | --- | --- | --- | --- | --- |
| C=C[C@@H](CF)N/C=C\[Si](C)(C)C | C10–H23 | 1.091 | 1.309 | -3903 | 524 |
| C=CC[C@@H](O)C[SiH3] | O5–H14 | 0.962 | 1.057 | -3450 | 184 |
| C#CCCC(=N)OCc1ccc(N)cc1 | C3–H17 | 1.090 | 1.004 | 3645 | 144 |

**C=C[C@@H](CF)N/C=C\[Si](C)(C)C**

atom x y z Fx Fy Fz
C1 -2.814 -0.062 -3.440 26 12 13
C2 -1.553 0.036 -3.021 -17 22 -31
C3 -0.935 -0.876 -2.004 -8 3 -3
C4 0.101 -1.740 -2.691 -13 -16 -9
F5 0.728 -2.548 -1.749 7 -5 -1
N6 -0.260 -0.114 -0.966 -55 44 -27
C7 -1.027 0.697 -0.139 45 -32 -18
C8 -0.699 1.076 1.111 14 -6 15
Si9 0.838 0.611 2.044 -8 8 -175
C10 1.054 -1.251 2.139 503 -1375 -3015
C11 0.684 1.283 3.781 16 -55 15
C12 2.343 1.346 1.213 38 2 10
H13 -3.484 -0.807 -3.031 1 -4 1
H14 -3.207 0.603 -4.195 -2 -10 2
H15 -0.897 0.800 -3.424 -11 -14 8
H16 -1.711 -1.535 -1.592 5 -3 4
H17 -0.367 -2.386 -3.432 10 15 11
H18 0.869 -1.122 -3.157 -5 1 2
H19 0.417 -0.674 -0.471 20 -3 29
H20 -1.931 1.058 -0.616 -10 5 -4
H21 -1.399 1.762 1.576 -6 -3 7
H22 1.919 -1.491 2.761 54 -109 -166
H23 1.252 -1.817 0.975 -568 1629 3502
H24 0.178 -1.719 2.589 2 -116 -171
H25 1.585 1.075 4.360 0 3 9
H26 0.536 2.364 3.771 -2 -1 -17
H27 -0.161 0.833 4.303 -7 8 2
H28 2.285 2.435 1.199 0 -4 4
H29 3.262 1.063 1.731 -21 3 -10
H30 2.424 1.008 0.178 -10 -3 10

**C=CC[C@@H](O)C[SiH3]**

atom x y z Fx Fy Fz
C1 -0.600 0.340 3.109 -46 -5 6
C2 -0.841 -0.497 2.098 23 4 -17
C3 0.151 -0.832 1.030 -3 -42 16
C4 -0.192 -0.128 -0.282 -66 35 84
O5 -0.142 1.284 -0.120 -1696 888 2722
C6 0.773 -0.469 -1.403 1 44 8
Si7 0.489 0.570 -2.942 -9 -16 -13
H8 0.375 0.790 3.239 21 9 2
H9 -1.362 0.580 3.838 14 -6 -11
H10 -1.830 -0.934 1.999 -7 0 4
H11 0.168 -1.909 0.852 -2 5 7
H12 1.153 -0.520 1.333 3 7 -2
H13 -1.206 -0.423 -0.584 -2 -10 1
H14 -0.684 1.530 0.754 1761 -913 -2825
H15 1.799 -0.323 -1.057 6 -3 7
H16 0.666 -1.525 -1.662 -1 -11 2
H17 1.184 -0.066 -4.083 0 0 2
H18 -0.956 0.612 -3.246 0 2 1
H19 1.002 1.941 -2.796 6 13 4

**C#CCCC(=N)OCc1ccc(N)cc1**

atom x y z Fx Fy Fz
C1 -0.813 2.963 -3.376 29 -13 9
C2 0.198 2.401 -3.040 -95 18 30
C3 1.425 1.750 -2.584 -2360 -149 2485
C4 1.987 2.412 -1.321 -50 17 59
C5 1.027 2.335 -0.166 9 15 13
N6 0.539 3.287 0.518 8 0 -7
O7 0.711 1.054 0.090 7 -8 -4
C8 -0.253 0.846 1.140 -9 0 8
C9 -0.511 -0.621 1.231 -19 -41 -11
C10 0.138 -1.409 2.177 10 24 3
C11 -0.082 -2.778 2.247 -20 -12 -19
C12 -0.964 -3.395 1.358 13 -15 9
N13 -1.146 -4.780 1.383 14 30 3
C14 -1.616 -2.611 0.404 3 -15 12
C15 -1.391 -1.244 0.347 17 53 12
H16 -1.706 3.452 -3.677 -9 4 -9
H17 2.113 1.789 -3.314 2513 149 -2636
H18 1.221 0.700 -2.379 -44 -8 57
H19 2.907 1.899 -1.037 11 -7 -6
H20 2.223 3.457 -1.516 -5 -19 -2
H21 0.884 4.173 0.164 -7 0 6
H22 -1.154 1.406 0.892 7 8 1
H23 0.148 1.248 2.069 0 -1 -4
H24 0.825 -0.946 2.873 0 -1 4
H25 0.433 -3.374 2.989 3 -1 3
H26 -2.024 -5.087 1.001 -18 -9 -7
H27 -0.970 -5.204 2.278 3 0 2
H28 -2.301 -3.077 -0.292 -8 -7 -10
H29 -1.907 -0.649 -0.396 2 -10 0